Reaction enthalpies from bond strengths, computed (gas phase, 298.15 K, bond dissociation enthalpies in kJ/mol, machine-learned potential, ±2 kJ/mol)

O=CCC(=O)CC(=O)O + CCl -> CC=O + O=C(O)CC(=O)CCl: ΔH -1.6 kJ/mol
  broken: C-C in O=CCC(=O)CC(=O)O 322.5, C-Cl in CCl 349.7
  formed: C-C in CC=O 353.0, C-Cl in O=C(O)CC(=O)CCl 320.8